## Conformers, calculated (gas phase, atoms numbered as in the SMILES, hydrogens last, machine-learned potential, ±0.1 kcal/mol)

### O=S(=O)(N[C@]12CCC[C@]13CCCC[C@@H]3CC2)c1ccnnc1

| conformer | shape | relative energy (kcal/mol) |
| --- | --- | --- |
| 1 | O1-S2-N4-C5 19°; S2-N4-C5-C6 -77°; O1-S2-C17-C18 6°; C8 on C9 axial; C5 on C9 equatorial; C15 on C14 axial | 0.00 |
| 2 | O1-S2-N4-C5 24°; S2-N4-C5-C6 42°; O1-S2-C17-C18 5°; C8 on C9 axial; C5 on C9 equatorial; C15 on C14 axial | 0.59 |
| 3 | O1-S2-N4-C5 -150°; S2-N4-C5-C6 -56°; O1-S2-C17-C18 -40°; C8 on C9 axial; C5 on C9 equatorial; C15 on C14 axial | 0.62 |
| 4 | O1-S2-N4-C5 -162°; S2-N4-C5-C6 -148°; O1-S2-C17-C18 -43°; C8 on C9 axial; C5 on C9 equatorial; C15 on C14 axial | 1.45 |
| 5 | O1-S2-N4-C5 -170°; S2-N4-C5-C6 -42°; O1-S2-C17-C18 -147°; C8 on C9 axial; C5 on C9 equatorial; C15 on C14 axial | 1.48 |

### CC(C)[C@H]1C[C@H]2C[C@H](CO)[C@]2(/C(=N\O)C(=O)Nc2cc[nH]n2)N1

| conformer | shape | relative energy (kcal/mol) |
| --- | --- | --- |
| 1 | C1-C2-C4-C5 -63°; C7-C8-C9-O10 -177°; C8-C9-O10-H40 42°; C8-C11-C12-N13 92°; C12-N13-O14-H41 -180°; hydrogen bond O10-H···O16 2.26 Å | 0.00 |
| 2 | C1-C2-C4-C5 -180°; C7-C8-C9-O10 -61°; C8-C9-O10-H40 -56°; C8-C11-C12-N13 -80°; C12-N13-O14-H41 177°; hydrogen bond O10-H···N23 2.13 Å | 0.35 |
| 3 | C1-C2-C4-C5 57°; C7-C8-C9-O10 -158°; C8-C9-O10-H40 -16°; C8-C11-C12-N13 93°; C12-N13-O14-H41 -179°; hydrogen bond O10-H···O16 2.00 Å | 0.36 |
| 4 | C1-C2-C4-C5 -64°; C7-C8-C9-O10 -62°; C8-C9-O10-H40 -57°; C8-C11-C12-N13 -81°; C12-N13-O14-H41 177°; hydrogen bond O10-H···N23 2.13 Å | 1.28 |
| 5 | C1-C2-C4-C5 59°; C7-C8-C9-O10 69°; C8-C9-O10-H40 175°; C8-C11-C12-N13 91°; C12-N13-O14-H41 -179°; hydrogen bond N23-H···O16 2.28 Å | 2.66 |

### CC(C)[C@H]1C[C@H]2C[C@@H](CO)[C@]2(/C(=N\O)C(=O)Nc2cc[nH]n2)N1

| conformer | shape | relative energy (kcal/mol) |
| --- | --- | --- |
| 1 | C1-C2-C4-C5 57°; C7-C8-C9-O10 -72°; C8-C9-O10-H40 68°; C8-C11-C12-N13 -98°; C12-N13-O14-H41 -24°; hydrogen bond O14-H···N23 1.68 Å | 0.00 |
| 2 | C1-C2-C4-C5 -66°; C7-C8-C9-O10 -73°; C8-C9-O10-H40 68°; C8-C11-C12-N13 -96°; C12-N13-O14-H41 -25°; hydrogen bond O14-H···N23 1.69 Å | 1.39 |
| 3 | C1-C2-C4-C5 60°; C7-C8-C9-O10 45°; C8-C9-O10-H40 81°; C8-C11-C12-N13 -85°; C12-N13-O14-H41 179°; hydrogen bond N23-H···O14 2.24 Å | 1.78 |
| 4 | C1-C2-C4-C5 -63°; C7-C8-C9-O10 175°; C8-C9-O10-H40 -172°; C8-C11-C12-N13 -91°; C12-N13-O14-H41 41°; hydrogen bond O14-H···O10 1.84 Å; hydrogen bond N23-H···O14 2.26 Å | 1.80 |

### N#C[C@H](O)/C=C/C(=O)OC(F)(F)F

| conformer | shape | relative energy (kcal/mol) |
| --- | --- | --- |
| 1 | C2-C3-O4-H15 -64°; C2-C3-C5-C6 1°; C5-C6-C7-O8 1°; C6-C7-O9-C10 180°; C7-O9-C10-F11 -180° | 0.00 |
| 2 | C2-C3-O4-H15 56°; C2-C3-C5-C6 122°; C5-C6-C7-O8 -2°; C6-C7-O9-C10 180°; C7-O9-C10-F11 180° | 0.27 |
| 3 | C2-C3-O4-H15 -63°; C2-C3-C5-C6 1°; C5-C6-C7-O8 -179°; C6-C7-O9-C10 180°; C7-O9-C10-F11 62° | 0.45 |
| 4 | C2-C3-O4-H15 64°; C2-C3-C5-C6 -7°; C5-C6-C7-O8 2°; C6-C7-O9-C10 -180°; C7-O9-C10-F11 180° | 0.68 |
| 5 | C2-C3-O4-H15 63°; C2-C3-C5-C6 -6°; C5-C6-C7-O8 -178°; C6-C7-O9-C10 -179°; C7-O9-C10-F11 61° | 1.08 |

### C[S@](=O)C[C@H](N)Oc1ccccc1

| conformer | shape | relative energy (kcal/mol) |
| --- | --- | --- |
| 1 | C1-S2-C4-C5 68°; S2-C4-C5-N6 -93°; C4-C5-N6-H20 178°; C4-C5-O7-C8 -77°; C5-O7-C8-C9 -1° | 0.00 |
| 2 | C1-S2-C4-C5 163°; S2-C4-C5-N6 -178°; C4-C5-N6-H20 173°; C4-C5-O7-C8 -153°; C5-O7-C8-C9 64° | 0.29 |
| 3 | C1-S2-C4-C5 170°; S2-C4-C5-N6 -174°; C4-C5-N6-H20 177°; C4-C5-O7-C8 -168°; C5-O7-C8-C9 11° | 0.74 |
| 4 | C1-S2-C4-C5 72°; S2-C4-C5-N6 62°; C4-C5-N6-H20 -179°; C4-C5-O7-C8 -76°; C5-O7-C8-C9 -2°; hydrogen bond N6-H···O3 2.06 Å | 1.19 |

### C[S@](=O)C[C@@H](N)Oc1ccccc1

| conformer | shape | relative energy (kcal/mol) |
| --- | --- | --- |
| 1 | C1-S2-C4-C5 171°; S2-C4-C5-N6 -72°; C4-C5-N6-H20 176°; C4-C5-O7-C8 169°; C5-O7-C8-C9 -10°; hydrogen bond N6-H···O3 2.12 Å | 0.00 |
| 2 | C1-S2-C4-C5 173°; S2-C4-C5-N6 81°; C4-C5-N6-H20 66°; C4-C5-O7-C8 78°; C5-O7-C8-C9 -180° | 0.16 |
| 3 | C1-S2-C4-C5 83°; S2-C4-C5-N6 162°; C4-C5-N6-H20 67°; C4-C5-O7-C8 155°; C5-O7-C8-C9 -61° | 0.34 |
| 4 | C1-S2-C4-C5 172°; S2-C4-C5-N6 -75°; C4-C5-N6-H20 54°; C4-C5-O7-C8 71°; C5-O7-C8-C9 -170°; hydrogen bond N6-H···O3 2.13 Å | 0.66 |